Isomers of C13H21NS (calculated, gas phase, 298.15 K, ±1 kJ/mol)

isomer: ΔH relative to the lowest isomer listed (kJ/mol)
C(=N/[C@@H]1CCC[C@@H]2CS[C@@H]21)/C1CCCC1: 9.1
C(=N/[C@@H]1CCC[C@H]2CS[C@@H]21)/C1CCCC1: 12.6
C(=N/[C@@H]1CCC[C@H]2CS[C@H]21)/C1CCCC1: 0.0
C(=N/[C@@H]1CCC[C@@H]2CS[C@H]21)/C1CCCC1: 9.1